Distorted molecules: calculated positions (nm), relaxed positions (nm), forces (kJ/mol/nm, ±9) and work on the way back, half of force times distance (kJ/mol); atoms in the order of the SMILES, hydrogens last

NNC(=O)NOc1ccccc1

atom  x (nm)   y (nm)   z (nm)   x0 (nm)  y0 (nm)  z0 (nm)  Fx (kJ/mol/nm)  Fy (kJ/mol/nm)  Fz (kJ/mol/nm)  work (kJ/mol)
N1    0.1297   -0.3307  -0.1598  0.1325   -0.3276  -0.1491  1132            1436            -1471           -4.1
N2    0.1180   -0.2013  -0.0960  0.1133   -0.2047  -0.0842  -3372           -2775           1591            22.0
C3    0.2188   -0.1209  -0.0800  0.2151   -0.1154  -0.0783  -13536          2551            6996            38.0
O4    0.3129   -0.1172  -0.1311  0.3206   -0.1265  -0.1373  14880           304             -7269           78.4
N5    0.1649   0.0020   -0.0052  0.1878   0.0011   -0.0044  11796           477             -5146           132.8
O6    0.0975   -0.0155  0.0985   0.0894   -0.0168  0.0949   -5098           -272            2575            16.2
C7    -0.0228  0.0500   0.0607   -0.0224  0.0628   0.0755   -1187           -2194           8772            50.6
C8    -0.0981  0.0482   0.1798   -0.1175  0.0537   0.1766   -7831           3133            -928            86.1
C9    -0.2520  0.1243   0.1827   -0.2342  0.1278   0.1664   11220           1429            -10409          187.2
C10   -0.2540  0.2272   0.0546   -0.2560  0.2103   0.0564   -3110           -4216           5596            43.8
C11   -0.1630  0.2141   -0.0388  -0.1598  0.2178   -0.0433  880             2594            -3682           14.5
C12   -0.0542  0.1325   -0.0330  -0.0420  0.1440   -0.0351  4098            2240            -5872           44.0
H13   0.2298   -0.3658  -0.1465  0.2279   -0.3572  -0.1315  -1667           793             -142            3.9
H14   0.1256   -0.2954  -0.2605  0.1265   -0.3108  -0.2487  240             -1405           1373            19.0
H15   0.0415   -0.1880  -0.0254  0.0432   -0.2036  -0.0124  1013            -824            -1173           -0.3
H16   0.2728   0.0362   0.0256   0.2719   0.0349   0.0405   -3292           -380            -817            -4.4
H17   -0.0968  -0.0106  0.2645   -0.0985  -0.0105  0.2614   1100            -1372           1299            -3.0
H18   -0.3179  0.1238   0.2495   -0.3084  0.1212   0.2448   -4904           -207            5476            -35.9
H19   -0.3483  0.2677   0.0259   -0.3471  0.2680   0.0489   -433            888             436             4.9
H20   -0.1706  0.2900   -0.1287  -0.1758  0.2816   -0.1292  198             -1766           1642            6.5
H21   0.0344   0.1493   -0.1092  0.0331   0.1495   -0.1122  -2128           -431            1155            -0.4

Sum of the work: 699.9 kJ/mol. Energy above the relaxed shape: 740.8 kJ/mol

O=C(/C=C\[C@H](O)C(=O)O)CF

atom  x (nm)   y (nm)   z (nm)   x0 (nm)  y0 (nm)  z0 (nm)  Fx (kJ/mol/nm)  Fy (kJ/mol/nm)  Fz (kJ/mol/nm)  work (kJ/mol)
O1    0.1618   -0.0401  -0.0335  0.1579   -0.0460  -0.0419  1268            -5868           -5858           39.4
C2    0.1404   0.0352   0.0492   0.1386   0.0371   0.0461   -2561           4151            3645            0.6
C3    0.0037   0.0618   0.0991   0.0078   0.0635   0.1064   8040            1361            3248            29.5
C4    -0.1022  0.0372   0.0450   -0.1086  0.0382   0.0443   -9988           -1539           -3569           32.4
C5    -0.1351  -0.0146  -0.0902  -0.1309  -0.0157  -0.0943  1638            -1565           -1484           7.3
O6    -0.2495  0.0315   -0.1503  -0.2489  0.0386   -0.1463  3053            5149            928             21.1
C7    -0.1388  -0.1664  -0.0937  -0.1434  -0.1688  -0.0910  -4976           -3887           313             16.5
O8    -0.2505  -0.2278  -0.1121  -0.2497  -0.2212  -0.1115  3789            2702            321             10.5
O9    -0.0328  -0.2412  -0.0657  -0.0330  -0.2365  -0.0649  453             1669            -285            3.8
C10   0.2558   0.1106   0.0938   0.2586   0.1156   0.0939   1600            3047            1524            9.9
F11   0.2227   0.2127   0.1877   0.2251   0.2084   0.1897   140             -1038           -275            2.1
H12   0.0046   0.1082   0.1905   0.0073   0.1114   0.2031   -120            929             2132            14.8
H13   -0.2014  0.0556   0.0939   -0.2009  0.0637   0.0950   1091            161             1               0.9
H14   -0.0510  0.0065   -0.1552  -0.0464  0.0094   -0.1589  360             429             -351            2.1
H15   -0.3066  -0.0346  -0.1595  -0.3098  -0.0361  -0.1557  -3575           -4434           -427            8.2
H16   0.0397   -0.1751  -0.0611  0.0424   -0.1743  -0.0582  395             -585            157             0.5
H17   0.3017   0.1690   0.0133   0.3027   0.1666   0.0083   -351            -500            -302            1.2
H18   0.3356   0.0483   0.1335   0.3315   0.0462   0.1357   -254            -181            282             1.0

Sum of the work: 202.0 kJ/mol. Energy above the relaxed shape: 189.6 kJ/mol

C=C/C=C(/F)C(=O)Br

atom  x (nm)   y (nm)   z (nm)   x0 (nm)  y0 (nm)  z0 (nm)  Fx (kJ/mol/nm)  Fy (kJ/mol/nm)  Fz (kJ/mol/nm)  work (kJ/mol)
C1    0.0108   0.1387   -0.1926  0.0085   0.1392   -0.1944  -1698           473             -1331           3.3
C2    -0.0281  0.0604   -0.0930  -0.0283  0.0618   -0.0914  320             -264            873             0.5
C3    0.0708   0.0116   -0.0003  0.0703   0.0091   0.0005   -2744           -2176           2159            4.3
C4    0.0471   -0.0715  0.1093   0.0488   -0.0697  0.1071   53              1612            -2358           4.1
F5    0.1544   -0.1067  0.1775   0.1536   -0.1084  0.1804   211             -419            645             1.2
C6    -0.0853  -0.1215  0.1524   -0.0824  -0.1198  0.1530   1721            -30             826             2.7
O7    -0.1881  -0.0949  0.1030   -0.1869  -0.0966  0.1014   -1307           169             -636            -0.4
Br8   -0.0724  -0.2318  0.3119   -0.0729  -0.2316  0.3111   -104            -117            28              0.0
H9    -0.0637  0.1767   -0.2638  -0.0645  0.1788   -0.2633  387             -146            362             -0.2
H10   0.1106   0.1647   -0.2135  0.1124   0.1643   -0.2116  1071            179             56              1.0
H11   -0.1311  0.0343   -0.0746  -0.1321  0.0374   -0.0752  -21             72              -172            0.2
H12   0.1703   0.0332   -0.0134  0.1738   0.0354   -0.0175  2110            648             -449            5.3

Sum of the work: 21.9 kJ/mol. Energy above the relaxed shape: 22.1 kJ/mol

O[C@H](/C=C\[C@@H]1CO1)c1ccccc1

atom  x (nm)   y (nm)   z (nm)   x0 (nm)  y0 (nm)  z0 (nm)  Fx (kJ/mol/nm)  Fy (kJ/mol/nm)  Fz (kJ/mol/nm)  work (kJ/mol)
O1    -0.2183  -0.0477  0.1541   -0.2183  -0.0477  0.1541   17              9               -5              0.0
C2    -0.1253  -0.0053  0.0543   -0.1253  -0.0053  0.0543   -12             4               -3              0.0
C3    -0.1356  -0.0972  -0.0644  -0.1356  -0.0972  -0.0644  -3              19              8               0.0
C4    -0.1462  -0.0653  -0.1936  -0.1462  -0.0653  -0.1936  -10             2               -28             0.0
C5    -0.1451  0.0690   -0.2561  -0.1451  0.0690   -0.2561  -21             -26             -2              0.0
C6    -0.0191  0.1356   -0.2909  -0.0191  0.1356   -0.2909  2               -10             13              0.0
O7    -0.0987  0.1812   -0.1812  -0.0987  0.1812   -0.1812  11              5               -8              0.0
C8    0.0132   -0.0132  0.1137   0.0132   -0.0132  0.1137   -118            -10             -9              0.0
C9    0.0447   -0.1095  0.2094   0.0447   -0.1095  0.2094   -1352           -769            242             0.0
C10   0.1742   -0.1183  0.2593   0.1742   -0.1183  0.2593   -5879           -3850           1502            0.0
C11   0.2429   -0.0294  0.2023   0.2730   -0.0315  0.2142   13790           -980            5353            240.4
C12   0.2416   0.0650   0.1189   0.2416   0.0650   0.1189   -2845           4440            -4852           0.0
C13   0.1122   0.0740   0.0690   0.1122   0.0740   0.0690   -738            966             -1065           0.0
H14   -0.3058  -0.0444  0.1151   -0.3058  -0.0444  0.1151   -12             3               -8              0.0
H15   -0.1452  0.0976   0.0250   -0.1452  0.0976   0.0250   3               -20             2               0.0
H16   -0.1343  -0.2023  -0.0376  -0.1343  -0.2023  -0.0376  -2              -13             -1              0.0
H17   -0.1559  -0.1462  -0.2653  -0.1559  -0.1462  -0.2653  7               15              10              0.0
H18   -0.2308  0.0915   -0.3189  -0.2308  0.0915   -0.3189  4               0               6               0.0
H19   -0.0156  0.2027   -0.3756  -0.0156  0.2027   -0.3756  2               13              -13             0.0
H20   0.0739   0.0880   -0.2623  0.0739   0.0880   -0.2623  -3              1               2               0.0
H21   -0.0327  -0.1758  0.2453   -0.0327  -0.1758  0.2453   -180            11              -70             0.0
H22   0.1979   -0.1929  0.3340   0.1979   -0.1929  0.3340   432             332             -156            0.0
H23   0.3734   -0.0383  0.2535   0.3734   -0.0383  0.2535   -3105           210             -1224           0.0
H24   0.3175   0.1337   0.0844   0.3175   0.1337   0.0844   193             -360            376             0.0
H25   0.0867   0.1495   -0.0043  0.0867   0.1495   -0.0043  -184            9               -70             0.0

Sum of the work: 240.4 kJ/mol. Energy above the relaxed shape: 279.4 kJ/mol

COCCC(=O)SC[S@](C)=O

atom  x (nm)   y (nm)   z (nm)   x0 (nm)  y0 (nm)  z0 (nm)  Fx (kJ/mol/nm)  Fy (kJ/mol/nm)  Fz (kJ/mol/nm)  work (kJ/mol)
C1    0.2682   0.1004   -0.0648  0.2521   0.0909   -0.0556  -33458          -20948          -8553           329.5
O2    0.1212   0.1424   -0.0399  0.1225   0.1461   -0.0450  2669            681             -1516           6.9
C3    0.0983   0.1995   0.0841   0.0943   0.1977   0.0833   -5091           -3633           -579            13.7
C4    0.0528   0.0810   0.1871   0.0662   0.0879   0.1859   8130            2474            2548            61.5
C5    -0.0425  -0.0066  0.1364   -0.0479  0.0031   0.1354   -7799           2954            -1007           35.9
O6    -0.1635  0.0460   0.1169   -0.1595  0.0452   0.1195   4176            -2356           512             10.0
S7    0.0023   -0.1607  0.1016   0.0016   -0.1632  0.0961   2               -3175           -537            5.4
C8    -0.1528  -0.2292  0.0177   -0.1495  -0.2234  0.0211   3768            -1553           -698            0.5
S9    -0.1191  -0.2208  -0.1660  -0.1397  -0.2264  -0.1607  -4644           -761            2128            55.6
C10   -0.1493  -0.0515  -0.1798  -0.1488  -0.0493  -0.1875  3920            1736            -3454           16.2
O11   -0.2620  -0.2724  -0.1964  -0.2692  -0.2831  -0.2050  1942            -359            -955            -1.0
H12   0.2681   0.0717   -0.1516  0.2664   0.0635   -0.1597  562             -2464           -8574           44.3
H13   0.2602   0.0045   0.0128   0.2638   0.0015   0.0060   705             1255            -2336           7.3
H14   0.3193   0.1335   -0.0283  0.3278   0.1644   -0.0270  29929           21553           20273           473.4
H15   0.1691   0.2592   0.1191   0.1768   0.2606   0.1182   3350            2076            1666            13.6
H16   0.0075   0.2599   0.0727   0.0053   0.2592   0.0723   79              -28             -26             -0.1
H17   0.0449   0.1298   0.2879   0.0350   0.1341   0.2797   -1028           -592            -921            7.6
H18   0.1675   0.0220   0.2148   0.1545   0.0270   0.2050   -3053           1093            -1006           27.5
H19   -0.2267  -0.1658  0.0480   -0.2332  -0.1608  0.0520   -2092           1830            186             11.7
H20   -0.1818  -0.3356  0.0344   -0.1656  -0.3269  0.0504   803             769             234             11.7
H21   -0.1491  -0.0337  -0.2923  -0.1521  -0.0368  -0.2956  347             -254            1072            -1.9
H22   -0.2355  -0.0082  -0.1542  -0.2400  -0.0114  -0.1419  -3747           262             1644            18.1
H23   -0.0760  0.0185   -0.1381  -0.0606  0.0001   -0.1471  530             -559            -102            9.7

Sum of the work: 1157.2 kJ/mol. Energy above the relaxed shape: 1008.9 kJ/mol